Calculated forces (kJ/mol/Å, ±0.9) and positions (Å), distorted molecules. Atoms in the order of the SMILES, hydrogens last

## COC(=O)[C@@H]1C(=O)N[C@H]1C(=O)OC

Energy above the relaxed shape: 30.2 kJ/mol

atom Fx Fy Fz x y z
C1 -4.3 2.8 1.6 1.379 -3.434 1.286
O2 -7.1 17.3 -13.8 1.191 -2.362 0.352
C3 28.8 -21.3 95.5 0.797 -1.212 0.902
O4 -16.1 -27.4 42.5 0.562 -1.059 2.072
C5 -120.5 -221.1 -460.4 0.762 -0.087 -0.034
C6 42.0 30.9 63.8 2.022 0.745 -0.217
O7 -0.8 -3.8 -13.1 3.154 0.548 -0.552
N8 12.3 72.0 -5.5 1.345 1.836 0.247
C9 2.6 61.2 87.3 0.047 1.184 0.320
C10 -0.9 -20.0 -13.5 -0.974 1.737 -0.643
O11 1.2 -2.6 7.7 -0.813 2.712 -1.329
O12 2.2 2.6 1.5 -2.085 0.995 -0.620
C13 -0.9 -1.1 -2.3 -3.125 1.450 -1.498
H14 1.1 0.8 1.0 2.122 -3.155 2.027
H15 -0.6 0.5 -1.2 1.721 -4.275 0.696
H16 1.2 0.0 -0.7 0.442 -3.665 1.785
H17 69.8 82.5 206.0 0.425 -0.511 -1.100
H18 -2.3 4.9 -6.5 1.579 2.814 0.202
H19 -8.0 21.1 8.4 -0.370 1.120 1.323
H20 -0.3 -0.2 1.4 -2.775 1.446 -2.527
H21 0.1 0.8 0.5 -3.429 2.457 -1.227
H22 0.6 0.4 -0.1 -3.942 0.752 -1.366

## NC/C=C/C=N\C(=O)O

Energy above the relaxed shape: 31.9 kJ/mol

atom Fx Fy Fz x y z
N1 82.9 -204.4 -60.7 0.864 0.575 -2.483
C2 31.2 21.4 92.4 -0.444 1.042 -2.200
C3 -270.1 122.6 -117.7 -0.951 0.808 -0.812
C4 217.1 -123.8 118.3 -0.384 0.169 0.169
C5 -231.5 152.0 -150.2 -0.995 0.006 1.477
N6 249.3 -150.9 176.0 -0.598 -0.576 2.499
C7 -147.2 163.6 -23.9 0.764 -1.086 2.474
O8 20.8 -1.6 13.8 1.741 -0.391 2.511
O9 79.5 -154.8 15.0 0.753 -2.392 2.434
H10 -4.8 45.0 -33.9 0.900 -0.443 -2.351
H11 30.2 67.2 46.7 1.559 0.895 -1.846
H12 -43.7 -14.7 -30.6 -1.126 0.628 -2.919
H13 -42.1 83.9 -15.8 -0.399 2.098 -2.357
H14 85.7 -23.0 -7.6 -1.985 1.202 -0.639
H15 -39.5 15.2 9.1 0.624 -0.251 0.034
H16 53.0 -21.6 -24.6 -2.007 0.458 1.579
H17 -70.9 24.0 -6.4 1.686 -2.689 2.497

## C/N=N/CC(C)C

Energy above the relaxed shape: 22.4 kJ/mol

atom Fx Fy Fz x y z
C1 308.4 -84.9 5.1 -2.200 -0.717 2.481
N2 81.2 27.7 49.0 -1.534 -0.898 1.151
N3 -213.5 4.7 65.5 -0.283 -0.701 1.170
C4 -40.1 -128.7 -98.9 0.302 -0.861 -0.133
C5 -19.3 150.0 60.2 1.042 0.355 -0.586
C6 94.8 103.6 33.0 1.819 0.069 -1.851
C7 89.0 -34.7 32.0 0.054 1.542 -0.804
H8 -147.4 125.2 -30.8 -2.950 -0.011 2.381
H9 -11.1 -15.3 1.3 -2.614 -1.671 2.780
H10 -63.1 -32.4 -42.5 -1.438 -0.367 3.221
H11 27.6 32.8 52.5 -0.455 -1.176 -0.893
H12 22.2 -1.7 6.0 0.990 -1.702 -0.043
H13 -10.6 -25.9 -54.1 1.710 0.666 0.246
H14 -23.9 -11.4 -41.7 1.160 -0.195 -2.657
H15 -49.9 -45.5 -5.7 2.407 0.972 -2.125
H16 2.6 -39.6 3.2 2.558 -0.706 -1.706
H17 -39.2 -6.8 -27.8 -0.634 1.295 -1.595
H18 -3.0 -6.3 -9.2 -0.496 1.770 0.109
H19 -4.8 -11.0 2.7 0.606 2.439 -1.099

## N#C[C@@](N)(CF)Cc1ccc(N)cc1

Energy above the relaxed shape: 546.1 kJ/mol

atom Fx Fy Fz x y z
N1 -770.1 -251.4 426.1 2.921 1.483 0.335
C2 1296.8 438.8 -786.9 1.845 1.148 0.958
C3 -726.8 822.8 42.2 0.790 0.885 1.702
N4 -116.2 -460.3 544.4 0.664 -0.300 2.154
C5 -21.7 -486.8 219.0 0.609 2.017 2.835
F6 0.0 77.4 18.0 1.661 1.644 3.710
C7 678.6 233.4 -431.3 -0.647 1.261 0.796
C8 -375.1 -402.1 294.2 -0.620 0.408 -0.416
C9 320.4 652.0 25.4 -1.396 -1.020 -0.251
C10 265.5 145.5 -566.6 -1.344 -1.890 -1.174
C11 -154.9 -226.7 329.7 -0.663 -1.477 -2.482
N12 343.2 -21.3 -515.0 -0.891 -2.408 -3.447
C13 83.0 115.6 -188.4 0.036 -0.338 -2.603
C14 -0.8 -235.9 -226.8 0.020 0.623 -1.533
H15 -18.4 -288.2 -269.7 0.634 -0.968 1.498
H16 51.1 -16.5 56.3 1.291 -0.554 2.881
H17 43.6 208.4 -105.8 0.698 3.011 2.600
H18 105.8 15.7 -158.6 -0.317 1.837 3.505
H19 -31.6 -164.5 85.4 -0.533 2.365 0.448
H20 -425.9 -86.0 351.7 -1.373 1.112 1.414
H21 -174.0 -47.7 335.8 -1.831 -1.165 0.632
H22 -148.5 -282.6 32.1 -1.794 -2.787 -1.244
H23 5.8 95.8 80.3 -0.966 -3.424 -3.327
H24 -292.4 -68.2 216.5 -0.065 -2.256 -4.235
H25 -98.8 -50.7 217.6 0.553 -0.079 -3.629
H26 161.2 283.3 -25.6 0.602 1.428 -1.693